# Geometry and vibrations of C1CC[C@@]23CCC[C@@H]2C[C@@H]3C1, C11H18 (computed, isolated molecules, Å, at the energy minimum)

29
C11H18
C 0.2035 -1.6993 0.4662
H -1.3432 -2.6992 1.6162
C 0.0723 1.0523 -1.7226
H -2.9627 0.4109 -0.8791
C 0.6941 0.7027 1.0913
H -3.1997 -1.1391 1.1263
C 0.3815 -0.2896 -0.0628
C -0.8146 0.0525 -0.9597
H 2.4957 1.9128 1.4048
C 1.3010 0.2261 -1.2138
H -0.1868 1.2310 1.4545
C 1.7807 1.6865 0.6149
H 0.1375 -2.4077 -0.3641
H -0.9243 -0.8082 -1.6308
H 1.6046 -0.5345 -1.9325
H 1.3340 2.6337 0.3143
H 0.0581 2.0525 -1.2917
H -2.0738 0.9900 0.5230
C -2.1215 0.1902 -0.2193
H 1.0226 -2.0206 1.1145
H -0.0702 1.1276 -2.7988
H 1.0724 0.1218 1.9343
C -1.1204 -1.6932 1.2562
H 3.2188 0.3189 -0.2610
H -0.9879 -1.0716 2.1454
H 2.8969 1.7239 -1.2766
C 2.4391 1.0092 -0.5916
H -2.5728 -1.9037 -0.3194
C -2.3348 -1.1758 0.4619

Frequencies (harmonic, cm-1): 91, 175, 212, 247, 301, 312, 375, 404, 426, 486, 505, 561, 619, 632, 729, 792, 806, 821, 839, 863, 892, 907, 929, 939, 955, 979, 1000, 1022, 1037, 1066, 1072, 1097, 1103, 1130, 1151, 1164, 1178, 1183, 1226, 1234, 1248, 1265, 1273, 1281, 1304, 1311, 1323, 1335, 1342, 1350, 1358, 1370, 1378, 1380, 1434, 1482, 1489, 1491, 1498, 1499, 1501, 1510, 1524, 2988, 3019, 3019, 3030, 3033, 3034, 3044, 3057, 3064, 3068, 3070, 3075, 3081, 3083, 3084, 3091, 3107, 3124
Zero-point energy: 169.4 kcal/mol
Entropy at 298.15 K (vibrations below 60 cm^-1 counted as 60): 385.0 J/(mol K)
Rotational constants (GHz): 2.038, 0.947, 0.834